Computed enthalpies of homolysis (isolated molecules, 298.15 K, some bonds left out, ±0.02 eV)

C=CCC(O)C[N+](=O)[O-]

bond: radicals formed | enthalpy of homolysis (eV)
- C-C: vinyl radical ([CH]=C) + [CH2]C(O)C[N+](=O)[O-] | 4.410
- C-C: allyl radical ([CH2]C=C) + O=[N+]([O-])C[CH]O | 3.103
- C-O: C=CC[CH]C[N+](=O)[O-] + hydroxyl radical ([OH]) | 4.181
- C-C: C=CC[CH]O + [CH2][N+](=O)[O-] | 3.797
- C-H: [CH]=CCC(O)C[N+](=O)[O-] + hydrogen atom ([H]) | 4.815
- C-H: C=[C]CC(O)C[N+](=O)[O-] + hydrogen atom ([H]) | 4.694
- C-H: C=C[CH]C(O)C[N+](=O)[O-] + hydrogen atom ([H]) | 3.766
- C-H: C=CC[C](O)C[N+](=O)[O-] + hydrogen atom ([H]) | 4.043
- O-H: C=CCC([O])C[N+](=O)[O-] + hydrogen atom ([H]) | 4.694
- C-H: C=CCC(O)[CH][N+](=O)[O-] + hydrogen atom ([H]) | 4.273
- C-N: [CH2]C(O)CC=C + O=[N+][O-] | 2.716

O=[N+]([O-])OCC1CO1

- C-O: [O][N+](=O)[O-] + [CH2]C1CO1 | 3.416
- C-C: [CH2]O[N+](=O)[O-] + [CH]1CO1 | 4.103
- C-H: O=[N+]([O-])O[CH]C1CO1 + hydrogen atom ([H]) | 4.206
- C-H: O=[N+]([O-])OC[C]1CO1 + hydrogen atom ([H]) | 4.481
- C-H: O=[N+]([O-])OCC1[CH]O1 + hydrogen atom ([H]) | 4.497
- N-O: O=[N+][O-] + [O]CC1CO1 | 1.770

Clc1coc(Br)n1

- C-Cl: chlorine atom ([Cl]) + Brc1n[c]co1 | 4.337
- C-Br: Clc1co[c]n1 + bromine atom ([Br]) | 3.652
- C-H: Clc1[c]oc(Br)n1 + hydrogen atom ([H]) | 5.353

CP(C)COS(=O)(=O)O

- C-P: methyl radical ([CH3]) + C[P]COS(=O)(=O)O | 3.310
- C-P: C[P]C + [CH2]OS(=O)(=O)O | 3.214
- C-O: [CH2]P(C)C + [O]S(=O)(=O)O | 3.650
- O-S: CP(C)C[O] + O=[S](=O)O | 3.360
- O-S: CP(C)CO[S](=O)=O + hydroxyl radical ([OH]) | 4.026
- C-H: [CH2]P(C)COS(=O)(=O)O + hydrogen atom ([H]) | 4.289
- C-H: CP(C)[CH]OS(=O)(=O)O + hydrogen atom ([H]) | 4.216
- O-H: CP(C)COS([O])(=O)=O + hydrogen atom ([H]) | 4.717

COc1cc(O)no1

- C-O: methyl radical ([CH3]) + [O]c1cc(O)no1 | 2.418
- C-O: methoxy radical (C[O]) + Oc1c[c]on1 | 4.758
- C-O: COc1c[c]no1 + hydroxyl radical ([OH]) | 5.081
- C-H: [CH2]Oc1cc(O)no1 + hydrogen atom ([H]) | 4.335
- C-H: COc1[c]c(O)no1 + hydrogen atom ([H]) | 5.324
- O-H: COc1cc([O])no1 + hydrogen atom ([H]) | 3.947

O=C(CO)NO

- C-O: [CH2]C(=O)NO + hydroxyl radical ([OH]) | 3.896
- C-N: O=[C]CO + [NH]O | 3.423
- N-O: [NH]C(=O)CO + hydroxyl radical ([OH]) | 3.026
- C-H: O=C([CH]O)NO + hydrogen atom ([H]) | 3.683
- O-H: [O]CC(=O)NO + hydrogen atom ([H]) | 4.586
- N-H: O=C(CO)[N]O + hydrogen atom ([H]) | 3.706
- O-H: [O]NC(=O)CO + hydrogen atom ([H]) | 3.391

CCNC(=O)OCSC

- C-C: methyl radical ([CH3]) + [CH2]NC(=O)OCSC | 3.662
- C-N: ethyl radical ([CH2]C) + CSCOC([NH])=O | 4.185
- C-N: CC[NH] + CSCO[C]=O | 4.425
- C-O: CCN[C]=O + CSC[O] | 4.204
- C-O: CCNC([O])=O + [CH2]SC | 3.524
- C-S: [CH2]OC(=O)NCC + C[S] | 3.132
- C-S: CCNC(=O)OC[S] + methyl radical ([CH3]) | 3.189
- C-H: [CH2]CNC(=O)OCSC + hydrogen atom ([H]) | 4.448
- C-H: C[CH]NC(=O)OCSC + hydrogen atom ([H]) | 4.057
- N-H: CC[N]C(=O)OCSC + hydrogen atom ([H]) | 4.727
- C-H: CCNC(=O)O[CH]SC + hydrogen atom ([H]) | 4.113
- C-H: [CH2]SCOC(=O)NCC + hydrogen atom ([H]) | 4.100

CSC=CN=[N+]=[N-]

- C-S: methyl radical ([CH3]) + [N-]=[N+]=NC=C[S] | 2.733
- C-S: C[S] + [CH]=CN=[N+]=[N-] | 3.743
- C-N: [CH]=CSC + [N]=[N+]=[N-] | 3.738
- C-H: [CH2]SC=CN=[N+]=[N-] + hydrogen atom ([H]) | 4.072
- C-H: CS[C]=CN=[N+]=[N-] + hydrogen atom ([H]) | 4.527
- C-H: CSC=[C]N=[N+]=[N-] + hydrogen atom ([H]) | 4.675